**Calculated geometry (isolated molecules, Å, at the energy minimum)**

31
C11H19N
H 0.4901 3.1377 -0.4600
H 1.1757 -3.6878 -0.7055
H 1.4710 -0.8683 -1.1697
C 0.0227 -0.7442 1.1359
H 0.0157 1.0513 -2.2241
C -0.9784 1.0271 -1.7693
N 1.5163 -2.8007 -0.3657
C -0.4374 -1.2671 -0.2699
C -0.5285 2.9579 -0.1036
H -1.9748 0.1944 -0.0912
H -1.3239 3.1484 -2.0976
C -0.4476 2.0014 1.1008
H -0.7706 -0.8841 1.8728
C 1.3403 -1.3480 1.6082
H 0.5310 -2.0528 -2.0441
C 0.7914 -1.7138 -1.0413
C -1.3751 2.4315 -1.2766
H 0.9732 0.8323 0.0508
H -2.4222 2.3932 -0.9614
H 2.3073 -3.2819 1.5070
H 0.5457 -3.3219 1.4704
H 1.4254 -1.3331 2.6947
H 2.1843 -0.7794 1.2100
C -0.9706 0.1614 -0.5307
H -1.1865 -2.0610 -0.2673
C 1.4275 -2.7811 1.1020
H -1.4304 1.8954 1.5689
H 0.2358 2.4026 1.8517
H -0.9236 3.9262 0.2080
C -0.0012 0.6773 0.5281
H -1.6827 0.6874 -2.5313

Structure: C1CC[C@@H]2[C@@H](C1)[C@@H]1CCNC[C@H]21

21
C9H9F3
C 2.1190 1.6014 0.8569
H -1.7317 -2.5726 -0.9785
H -0.1180 2.1704 0.1019
F -2.0703 2.4839 -1.3222
H 0.4489 -1.5384 -1.4880
H 0.3677 -3.3017 0.2468
H 0.0193 -2.0517 1.5249
C 2.4469 2.7138 1.1838
C 0.3222 0.1341 -0.1226
C 1.7125 0.2573 0.4643
F -2.7958 0.9502 -0.0015
H 2.4216 -0.1350 -0.2697
H -2.0407 -1.3509 0.3327
H 2.7471 3.6898 1.4741
C -0.0708 -2.3463 0.4894
F -1.9589 0.4193 -1.9136
C -0.4602 1.2072 -0.2498
H 1.7832 -0.4088 1.3264
C -1.8158 1.2459 -0.8741
C -0.0106 -1.2530 -0.5494
C -1.3156 -1.9150 -0.2315

Structure: C#CC/C(=C/C(F)(F)F)C1CC1

21
C9H9F3
F -1.3818 2.8761 0.1856
H -0.2222 0.9351 -1.9796
H 2.1850 0.9796 3.7575
F -2.8450 1.3990 -0.3581
H -0.9759 -0.8349 1.6417
C 0.9302 -0.8563 -0.3174
C 0.4913 -2.2457 -0.7188
C -1.6891 1.9641 -0.7483
C -0.6026 0.9629 -0.9698
H 0.6222 -0.9616 -2.5179
C -0.1139 0.1554 -0.0264
C 1.3977 0.7406 3.0869
H 2.2276 -1.5929 -1.9468
C 1.2041 -1.3582 -1.7006
H 1.7731 -0.8190 0.3598
H 1.0222 -3.0854 -0.2986
C 0.4925 0.4779 2.3366
F -1.9449 2.6316 -1.8787
H -0.5670 -2.3957 -0.8740
H -1.4091 0.8651 1.5586
C -0.5946 0.1620 1.4083

Structure: C#CC/C(=C\C(F)(F)F)C1CC1

39
C12H20F3NO2S
C 0.1160 -1.6430 -1.7278
H -2.3461 0.2666 0.4376
C 2.0679 2.9100 -0.5504
H -1.2135 -2.0043 0.3897
C -0.7175 -1.4815 2.3742
O 1.1738 0.7794 2.3832
C -0.2503 -0.1761 0.3458
C -1.3857 0.3429 -1.9353
H 2.1294 -1.7998 -1.0286
C 0.9775 2.3739 0.3419
H 0.4106 -1.5681 -2.7759
O 2.4033 0.1493 0.3278
H 1.3826 -3.3451 -1.3894
H -1.2771 0.4434 3.2178
H -1.2415 -2.3730 2.7172
C -0.3283 -1.6138 0.9074
N -1.4750 1.7983 -1.7828
H 0.1671 -1.3521 2.9931
H -2.6471 -0.4711 2.6088
H -1.3993 1.5529 1.1288
C -1.4668 0.4709 1.0451
F 3.2642 2.9029 0.0255
H -0.8471 2.2451 -2.4404
H 0.5495 -3.5466 0.7735
C -0.1646 -0.2186 -1.2161
C 1.2053 -2.3676 -0.9417
H 0.9227 2.9993 1.2292
H 0.6876 0.3883 -1.5306
F 1.7813 4.1860 -0.8603
C -1.6040 -0.2202 2.4225
H -0.8109 -2.2249 -1.7139
C 0.8376 -2.5183 0.5490
H -1.3239 0.0350 -2.9842
H -2.2965 -0.1068 -1.5391
F 2.1606 2.2459 -1.7073
S 1.2291 0.6869 0.9517
H 0.0341 2.4165 -0.2051
H 1.6992 -2.2848 1.1749
H -2.4040 2.1225 -2.0158

Structure: NC[C@@H]1CCC[C@H]2CCC[C@@]21S(=O)(=O)CC(F)(F)F

39
C12H20F3NO2S
C 1.9414 -2.1206 -2.8367
H -0.9619 2.7609 1.6322
C -1.4519 0.0343 -1.5167
H -3.1506 0.1995 -2.6362
H 1.3545 -2.8903 -0.9418
H 0.0172 0.1067 3.7937
C 1.0337 1.9365 1.5885
H -2.1262 -1.0352 2.1862
H -1.4093 2.6175 -0.7456
H 0.2023 3.7476 0.7775
O 1.8521 0.5247 -1.4600
S 1.6277 -0.5715 -0.5641
C 0.6949 0.4618 1.7662
C 1.1559 -2.0111 -1.5481
H -2.5026 1.6299 -2.2559
O 2.6934 -1.0263 0.2813
H 1.5940 -0.0721 2.0766
F 1.5633 -1.2116 -3.7321
H -1.7012 -1.0206 -1.3861
C -1.0588 -1.1653 2.3563
H 0.2582 2.1689 -1.0991
C -0.3524 -1.5655 1.0492
N -2.6966 0.7080 -1.8898
H -1.7664 0.5639 0.4945
F 3.2512 -2.0035 -2.6509
H -1.0154 -2.0923 0.3643
H 0.1034 -1.9619 -1.8057
H 1.9227 2.0241 0.9595
H 0.4925 -2.2191 1.2736
F 1.7162 -3.3275 -3.3796
C -0.9213 0.6047 -0.2021
H -0.6771 0.1087 -2.2880
C -0.1081 2.7169 0.9516
C 0.1833 -0.2394 0.4798
C -0.4097 0.1636 2.7938
H 1.2917 2.3591 2.5616
H -0.9490 -1.9456 3.1063
C -0.5406 2.0804 -0.3628
H -1.1503 0.9618 2.8088

Structure: NC[C@@H]1CCC[C@H]2CCC[C@]21S(=O)(=O)CC(F)(F)F

17
C4H7ClF2O2S
H 1.3653 0.8387 -1.2055
O -0.0330 2.2474 0.7203
H -1.9046 1.3935 2.7285
O 0.6389 0.3472 2.1749
H -2.1099 -0.2442 2.0544
C 1.1776 -0.1557 -0.8034
C -0.2103 -0.2120 -0.1955
H 0.7003 -1.0331 -2.7552
H 1.9106 -0.3678 -0.0243
H -0.4413 -1.2033 0.1873
C -1.8973 0.7952 1.8201
F 2.6370 -1.1465 -2.3281
F 1.1210 -2.4238 -1.4019
C 1.3533 -1.1770 -1.8972
S -0.2496 0.9215 1.2087
Cl -1.4672 0.2242 -1.3716
H -2.5906 1.1958 1.0886

Structure: CS(=O)(=O)[C@@H](Cl)CC(F)F